Calculated electron affinities of radicals (isolated molecules, 298.15 K, machine-learned potential, ±1.8 kJ/mol)

| radical | anion | electron affinity (kJ/mol) |
| --- | --- | --- |
| C[C](C)C=[O+][O-] | C[C-](C)C=[O+][O-] | 151 |
| [CH2]C(=O)OC(C)C1CC1 | [CH2-]C(=O)OC(C)C1CC1 | 171 |
| COC(=O)[C](F)Cl | COC(=O)[C-](F)Cl | 176 |
| [CH2]C(=O)NCOCC=O | [CH2-]C(=O)NCOCC=O | 191 |
| [CH2]S(=O)(=O)C=CC | [CH2-]S(=O)(=O)C=CC | 216 |
| CC(=O)NCO[CH]C=O | CC(=O)NCO[CH-]C=O | 218 |
| C#CCC[SiH2][NH] | C#CCC[SiH2][NH-] | 225 |
| [C]#CCC[SiH2]N | [C-]#CCC[SiH2]N | 313 |
| CC(=O)[N]COCC=O | CC(=O)[N-]COCC=O | 314 |